Electron affinities of radicals, calculated (isolated molecules, 298.15 K, machine-learned potential, ±0.5 kcal/mol)

radical	anion	electron affinity (kcal/mol)
C[N]C(=O)C(N)c1ccc(Cl)cc1	C[N-]C(=O)C(N)c1ccc(Cl)cc1	73.0
CNC(=O)[C](N)c1ccc(Cl)cc1	CNC(=O)[C-](N)c1ccc(Cl)cc1	34.0
CNC(=O)C([NH])c1ccc(Cl)cc1	CNC(=O)C([NH-])c1ccc(Cl)cc1	46.0
[CH2]C(=O)CN=CCOC(C)=O	[CH2-]C(=O)CN=CCOC(C)=O	47.9
CC(=O)[CH]N=CCOC(C)=O	CC(=O)[CH-]N=CCOC(C)=O	50.4
[CH2]C(=O)OCC=NCC(C)=O	[CH2-]C(=O)OCC=NCC(C)=O	48.9
Cc1ccc([N+](=O)[O-])c(C([O])=O)c1	Cc1ccc([N+](=O)[O-])c(C(=O)[O-])c1	91.9
O=S(=O)([N]CC1CC1)c1ccccc1	O=S(=O)([N-]CC1CC1)c1ccccc1	72.7
N#Cc1cc([NH])n[nH]1	N#Cc1cc([NH-])n[nH]1	45.8
N#CC1=CC(N)=N[N]1	N#Cc1cc(N)n[n-]1	70.3